**Bonds broken and formed, calculated (gas phase, 298.15 K, bond dissociation enthalpies in kcal/mol, from a machine-learned potential, ±0.5 kcal/mol)**

C=CCC(O)CC(C)C + CCl -> CO + C=CCC(Cl)CC(C)C; broken O-C in C=CCC(O)CC(C)C 95.6, C-Cl in CCl 83.6; formed O-C in CO 91.8, C-Cl in C=CCC(Cl)CC(C)C 85.7; ΔH 179.2 - 177.5 = 1.7 kcal/mol

CC(=O)C=CC=O + F -> CC(=O)F + C=CC=O; broken C-C in CC(=O)C=CC=O 95.3, F-H in F 136.3; formed C-F in CC(=O)F 121.7, C-H in C=CC=O 111.9; ΔH 231.6 - 233.6 = -2.0 kcal/mol

COCC(C)C(=O)O + OO -> O + COC(O)C(C)C(=O)O; broken H-C in COCC(C)C(=O)O 95.8, O-O in OO 50.1; formed H-O in O 118.6, C-O in COC(O)C(C)C(=O)O 100.4; ΔH 145.9 - 219.0 = -73.1 kcal/mol